Calculated conformers of CS(=O)(=O)[C@H]1CC[C@@H]2CNCN[C@@]2(F)C1 (isolated molecules, atoms numbered as in the SMILES, hydrogens last, ±0.004 eV)

conformer,shape,relative energy (eV)
1,C1-S2-C5-C6 64°; S2 on C5 equatorial; C9 on C8 equatorial; N12 on C13 equatorial; F14 on C13 axial; C7 on C8 equatorial; F14 on C13 axial; C15 on C13 equatorial,0.000
2,C1-S2-C5-C6 174°; S2 on C5 equatorial; C9 on C8 equatorial; N12 on C13 equatorial; F14 on C13 axial; C7 on C8 equatorial; F14 on C13 axial; C15 on C13 equatorial,0.006
3,C1-S2-C5-C6 63°; S2 on C5 equatorial; C9 on C8 equatorial; N12 on C13 equatorial; F14 on C13 axial; C7 on C8 equatorial; F14 on C13 axial; C15 on C13 equatorial,0.109
4,C1-S2-C5-C6 174°; S2 on C5 equatorial; C9 on C8 equatorial; N12 on C13 equatorial; F14 on C13 axial; C7 on C8 equatorial; F14 on C13 axial; C15 on C13 equatorial,0.114
5,C1-S2-C5-C6 173°; S2 on C5 equatorial; C9 on C8 equatorial; N12 on C13 equatorial; F14 on C13 axial; C7 on C8 equatorial; F14 on C13 axial; C15 on C13 equatorial,0.160